Calculated isomers (gas phase, 298.15 K):

**C10H14N2O (±2 kJ/mol)**

| isomer | enthalpy above the lowest of these (kJ/mol) |
| --- | --- |
| CC(C)NC(=O)Nc1ccccc1 | 0 |
| C[C@@H](N)C(=O)NCc1ccccc1 | 29 |
| CNC(=O)[C@@H](N)c1ccc(C)cc1 | 31 |
| CCNC(=O)[C@@H](N)c1ccccc1 | 32 |
| NCC(=O)NCCc1ccccc1 | 34 |

**C19H23N3O (±1.4 kJ/mol)**

| isomer | enthalpy above the lowest of these (kJ/mol) |
| --- | --- |
| c1cnc2c3c(ccc2c1)CCN3C[C@@H]1CN[C@H]2OCC[C@H]2C1 | 0 |
| c1cnc2c3c(ccc2c1)CCN3C[C@@H]1CN[C@@H]2OCC[C@@H]2C1 | 8 |
| c1cnc2c3c(ccc2c1)CCN3C[C@@H]1CN[C@H]2OCC[C@@H]2C1 | 17 |
| c1cnc2c3c(ccc2c1)CCN3C[C@@H]1CN[C@@H]2OCC[C@H]2C1 | 18 |

**C20H31N3O (±1.4 kJ/mol)**

| isomer | enthalpy above the lowest of these (kJ/mol) |
| --- | --- |
| C[C@@H]([C@@H]1CCc2nnccc2C1)N1CCC[C@@H]2CCOCCC[C@@H]21 | 0 |
| C[C@@H]([C@@H]1CCc2nnccc2C1)N1CCC[C@@H]2CCOCCC[C@H]21 | 13 |
| C[C@@H]([C@@H]1CCc2nnccc2C1)N1CCC[C@H]2CCOCCC[C@H]21 | 21 |
| C[C@@H]([C@@H]1CCc2nnccc2C1)N1CCC[C@H]2CCOCCC[C@@H]21 | 23 |

**C9H15NO3 (±1 kJ/mol)**

| isomer | enthalpy above the lowest of these (kJ/mol) |
| --- | --- |
| COC(=O)/C=C/N(C)CCC(C)=O | 0 |
| COC(=O)/C=C\N(C)CCC(C)=O | 21 |